# Computed geometry and vibrations of C#CC[C@@]1(C(=O)O[C@@H](Cl)OCS(C)(=O)=O)CCCO1, C11H15ClO6S (gas phase, Å, at the energy minimum)

34
C#CC[C@@]1(C(=O)O[C@@H](Cl)OCS(C)(=O)=O)CCCO1 C11H15ClO6S
H -0.54 -1.88 3.45
H -0.04 -1.89 -2.18
H -3.20 -1.07 0.78
H -2.47 -3.11 2.63
H -3.32 -0.88 2.54
H 2.53 1.54 -0.83
O 0.36 0.01 -2.52
S 1.41 2.38 -2.72
H 0.37 0.34 3.32
H -1.90 -3.01 0.97
C -0.51 -0.93 -2.04
H 3.61 2.22 -2.09
O 1.16 3.65 -2.11
O 1.14 -1.55 -0.07
C -2.65 -1.12 1.72
H 0.22 -2.81 2.14
C -0.00 1.36 -2.30
O -0.86 -0.70 -0.70
O 1.63 2.28 -4.13
C 2.75 1.59 -1.90
O -1.62 -0.13 1.71
Cl -2.05 -0.93 -2.93
C -0.55 -2.08 2.38
C 0.88 2.49 0.99
H -0.25 1.55 -1.25
C -0.36 -0.75 1.65
H -0.81 1.68 -2.95
C 0.68 0.17 2.29
H 2.89 0.60 -2.32
H 1.64 -0.35 2.30
C -1.95 -2.48 1.91
C 0.08 -1.05 0.21
C 0.80 1.44 1.59
H 0.95 3.40 0.44

Harmonic vibrations (cm^-1): 23, 41, 57, 66, 76, 85, 110, 116, 124, 132, 141, 153, 199, 214, 242, 259, 271, 285, 308, 321, 342, 362, 382, 427, 433, 465, 497, 525, 580, 606, 674, 693, 700, 706, 727, 767, 779, 835, 852, 885, 905, 918, 942, 946, 960, 968, 987, 1006, 1009, 1017, 1040, 1062, 1136, 1142, 1161, 1176, 1192, 1203, 1224, 1242, 1253, 1259, 1298, 1319, 1336, 1345, 1348, 1361, 1365, 1385, 1398, 1406, 1456, 1463, 1467, 1487, 1492, 1510, 1538, 1802, 2174, 3060, 3061, 3062, 3062, 3066, 3069, 3108, 3113, 3130, 3139, 3140, 3167, 3170, 3186, 3424
Zero-point energy: 163.1 kcal/mol
Entropy at 298.15 K (vibrations below 60 cm^-1 counted as 60): 611.5 J/(mol K)
Rotational constants (GHz): 0.486, 0.234, 0.185